# Calculated conformers (isolated molecules, atoms numbered as in the SMILES, hydrogens last, ±0.4 kJ/mol)

## Cc1cc(C[C@@H](O)S(=O)(=O)N[C@@H]2CC[C@@H](C)N2)ccc1S

conformer: shape | energy above the lowest (kJ/mol)
1: C3-C4-C5-C6 77°; C4-C5-C6-O7 -64°; C5-C6-O7-H29 90°; C5-C6-S8-O9 170°; C6-S8-N11-C12 -85°; hydrogen bond O7-H···N17 1.79 Å | 0.0
2: C3-C4-C5-C6 87°; C4-C5-C6-O7 68°; C5-C6-O7-H29 180°; C5-C6-S8-O9 -166°; C6-S8-N11-C12 -66° | 18.8
3: C3-C4-C5-C6 91°; C4-C5-C6-O7 70°; C5-C6-O7-H29 178°; C5-C6-S8-O9 62°; C6-S8-N11-C12 -77°; hydrogen bond N17-H···O7 2.20 Å | 19.2
4: C3-C4-C5-C6 106°; C4-C5-C6-O7 177°; C5-C6-O7-H29 168°; C5-C6-S8-O9 -36°; C6-S8-N11-C12 97°; hydrogen bond O7-H···O10 2.27 Å | 28.0
5: C3-C4-C5-C6 84°; C4-C5-C6-O7 -54°; C5-C6-O7-H29 59°; C5-C6-S8-O9 -81°; C6-S8-N11-C12 72° | 28.9

## Cc1cc(C[C@@H](O)S(=O)(=O)N[C@H]2CC[C@@H](C)N2)ccc1S

1: C3-C4-C5-C6 92°; C4-C5-C6-O7 65°; C5-C6-O7-H29 154°; C5-C6-S8-O9 63°; C6-S8-N11-C12 103°; hydrogen bond O7-H···N17 1.84 Å | 0.0
2: C3-C4-C5-C6 90°; C4-C5-C6-O7 68°; C5-C6-O7-H29 63°; C5-C6-S8-O9 61°; C6-S8-N11-C12 -70° | 12.1
3: C3-C4-C5-C6 83°; C4-C5-C6-O7 -55°; C5-C6-O7-H29 59°; C5-C6-S8-O9 -81°; C6-S8-N11-C12 97° | 13.7
4: C3-C4-C5-C6 81°; C4-C5-C6-O7 58°; C5-C6-O7-H29 -44°; C5-C6-S8-O9 48°; C6-S8-N11-C12 -98° | 15.0
5: C3-C4-C5-C6 -98°; C4-C5-C6-O7 57°; C5-C6-O7-H29 -31°; C5-C6-S8-O9 -59°; C6-S8-N11-C12 -69° | 20.0